Computed conformers (isolated molecules, atoms numbered as in the SMILES, hydrogens last, ±0.4 kJ/mol):

C[C@H]1C[C@H]1/C=C/C1CCC1

conformer,shape,ΔE (kJ/mol)
1,C3-C4-C5-C6 -149°; C5-C6-C7-C8 128°,0.00
2,C3-C4-C5-C6 -19°; C5-C6-C7-C8 129°,1.93
3,C3-C4-C5-C6 -21°; C5-C6-C7-C8 117°,4.08
4,C3-C4-C5-C6 -17°; C5-C6-C7-C8 -128°,6.41
5,C3-C4-C5-C6 124°; C5-C6-C7-C8 127°,8.28

C[C@H]1C[C@H]1/C=C\C1CCC1

conformer,shape,ΔE (kJ/mol)
1,C3-C4-C5-C6 -152°; C5-C6-C7-C8 -125°,0.00
2,C3-C4-C5-C6 -50°; C5-C6-C7-C8 -139°,3.68
3,C3-C4-C5-C6 -56°; C5-C6-C7-C8 -130°,3.75
4,C3-C4-C5-C6 -70°; C5-C6-C7-C8 -177°,9.23
5,C3-C4-C5-C6 -158°; C5-C6-C7-C8 -50°,10.37

C[C@H]1C[C@@H]1/C=C/C1CCC1

conformer,shape,ΔE (kJ/mol)
1,C3-C4-C5-C6 18°; C5-C6-C7-C8 -129°,0.00
2,C3-C4-C5-C6 -93°; C5-C6-C7-C8 -10°,2.98
3,C3-C4-C5-C6 -35°; C5-C6-C7-C8 53°,11.26

C#CCSSCCC(=O)O

conformer,shape,ΔE (kJ/mol)
1,C2-C3-S4-S5 -73°; C3-S4-S5-C6 87°; S4-S5-C6-C7 62°; S5-C6-C7-C8 -177°; C6-C7-C8-O9 6°,0.00
2,C2-C3-S4-S5 73°; C3-S4-S5-C6 -89°; S4-S5-C6-C7 -68°; S5-C6-C7-C8 -69°; C6-C7-C8-O9 -22°,0.01
3,C2-C3-S4-S5 -180°; C3-S4-S5-C6 -97°; S4-S5-C6-C7 63°; S5-C6-C7-C8 58°; C6-C7-C8-O9 -127°,1.49
4,C2-C3-S4-S5 64°; C3-S4-S5-C6 99°; S4-S5-C6-C7 -62°; S5-C6-C7-C8 -57°; C6-C7-C8-O9 129°,2.44
5,C2-C3-S4-S5 75°; C3-S4-S5-C6 -109°; S4-S5-C6-C7 75°; S5-C6-C7-C8 68°; C6-C7-C8-O9 9°,2.74

CN(C)c1cccc(N(C)C)n1

conformer,shape,ΔE (kJ/mol)
1,C1-N2-C4-C5 16°; C7-C8-N9-C10 164°,0.00
2,C1-N2-C4-C5 -165°; C7-C8-N9-C10 15°,0.10

CC/C(O)=C/C(F)(F)F

conformer,shape,ΔE (kJ/mol)
1,C1-C2-C3-O4 -65°; C2-C3-O4-H15 179°; C3-C5-C6-F7 -122°,0.00
2,C1-C2-C3-O4 180°; C2-C3-O4-H15 180°; C3-C5-C6-F7 -120°,0.05
3,C1-C2-C3-O4 180°; C2-C3-O4-H15 1°; C3-C5-C6-F7 0°,18.68
4,C1-C2-C3-O4 66°; C2-C3-O4-H15 2°; C3-C5-C6-F7 -119°,19.79